**Enthalpies of isomers (calculated, gas phase, 298.15 K)**

**C11H9F3O3 (±0.3 kcal/mol)**

| isomer | ΔH relative to the lowest isomer listed (kcal/mol) |
| --- | --- |
| O=C(O)/C=C/OCc1ccc(C(F)(F)F)cc1 | 0.0 |
| O=C(O)/C=C\OCc1ccc(C(F)(F)F)cc1 | 3.7 |

**C16H29NO4Si (±0.3 kcal/mol)**

| isomer | ΔH relative to the lowest isomer listed (kcal/mol) |
| --- | --- |
| COC(=O)[C@H]1CC[C@H]([Si](C)(C)C)[C@H]2CO[C@@H]3COCN[C@@]32C1 | 0.0 |
| COC(=O)[C@H]1CC[C@H]([Si](C)(C)C)[C@@H]2CO[C@H]3COCN[C@@]23C1 | 1.5 |
| COC(=O)[C@H]1CC[C@H]([Si](C)(C)C)[C@H]2CO[C@H]3COCN[C@@]32C1 | 4.3 |
| COC(=O)[C@H]1CC[C@H]([Si](C)(C)C)[C@H]2CO[C@@H]3COCN[C@]32C1 | 17.4 |

**C6H6FNOS (±0.5 kcal/mol)**

| isomer | ΔH relative to the lowest isomer listed (kcal/mol) |
| --- | --- |
| CC(=O)Nc1cscc1F | 0.0 |
| O[C@H](S)c1cccnc1F | 5.4 |
| CC(=O)Nc1ccc(F)s1 | 6.3 |
| CC(=O)c1nsc(F)c1C | 11.1 |
| C[S@](=O)c1ncccc1F | 31.8 |

**C5H7ClO3 (±0.19 kcal/mol)**

| isomer | ΔH relative to the lowest isomer listed (kcal/mol) |
| --- | --- |
| COCOC(=O)/C=C/Cl | 0.0 |
| COCOC(=O)/C=C\Cl | 3.5 |

**C10H16O (±0.2 kcal/mol)**

| isomer | ΔH relative to the lowest isomer listed (kcal/mol) |
| --- | --- |
| C=C/C=C(\CC)C(=O)C(C)C | 0.0 |
| C=C/C=C(/CC)C(=O)C(C)C | 2.5 |

**C13H25N5O2 (±0.3 kcal/mol)**

| isomer | ΔH relative to the lowest isomer listed (kcal/mol) |
| --- | --- |
| O=C(O)N1CCC[C@H](CN[C@@H]2CCN[C@H]3NCN[C@H]32)C1 | 0.0 |
| O=C(O)N1CCC[C@H](CN[C@H]2CCN[C@H]3NCN[C@H]32)C1 | 0.0 |
| O=C(O)N1CCC[C@H](CN[C@H]2CCN[C@@H]3NCN[C@@H]32)C1 | 0.5 |
| O=C(O)N1CCC[C@H](CN[C@H]2CCN[C@H]3NCN[C@@H]32)C1 | 1.6 |

**C17H32N4OS (±0.3 kcal/mol)**

| isomer | ΔH relative to the lowest isomer listed (kcal/mol) |
| --- | --- |
| CS[C@H]1[C@H](C)[C@@H]2NC[C@@H]3CCCCC[C@]32CC[C@@]1(NN)C(N)=O | 0.0 |
| CS[C@H]1[C@H](C)[C@@H]2NC[C@H]3CCCCC[C@]32CC[C@@]1(NN)C(N)=O | 2.0 |
| CS[C@H]1[C@H](C)[C@H]2NC[C@H]3CCCCC[C@]32CC[C@@]1(NN)C(N)=O | 2.4 |
| CS[C@H]1[C@H](C)[C@H]2NC[C@H]3CCCCC[C@@]32CC[C@]1(NN)C(N)=O | 3.7 |

**C3H11NO3SSi (±0.4 kcal/mol)**

| isomer | ΔH relative to the lowest isomer listed (kcal/mol) |
| --- | --- |
| CS(=O)(=O)[SiH2]OCCN | 0.0 |
| CS(=O)(=O)CO[SiH2]CN | 6.1 |